# Computed enthalpies of isomers of C7H7NO4 (isolated molecules, 298.15 K, machine-learned potential, ±0.2 kcal/mol)

isomer: relative enthalpy (kcal/mol)
- N#CCOC(=O)/C=C\CC(=O)O: 0.0
- N#CCOC(=O)/C=C/CC(=O)O: 0.1